Enthalpies of isomers, computed (gas phase, 298.15 K)

C6H9N3O (±0.009 eV):

{"isomer": "N[C@H](/C=N\\O)c1ccc[nH]1", "delta_h_relative_to_the_lowest_isomer_listed_ev": 0.022}
{"isomer": "N[C@H](/C=N/O)c1ccc[nH]1", "delta_h_relative_to_the_lowest_isomer_listed_ev": 0.000}

C14H11BN4O5 (±0.015 eV):

{"isomer": "O=C(Oc1nnc(/C=N\\O)[nH]1)c1ccc2cccc(B(O)O)c2c1", "delta_h_relative_to_the_lowest_isomer_listed_ev": 0.000}
{"isomer": "O=C(Oc1nnc(/C=N/O)[nH]1)c1ccc2cccc(B(O)O)c2c1", "delta_h_relative_to_the_lowest_isomer_listed_ev": 0.053}

C14H19F3N2OS (±0.013 eV):

{"isomer": "FC(F)(F)[C@H]1CCCC[C@@H]1OC[C@H]1CCCc2nnsc21", "delta_h_relative_to_the_lowest_isomer_listed_ev": 0.037}
{"isomer": "FC(F)(F)[C@H]1CCCC[C@H]1OC[C@H]1CCCc2nnsc21", "delta_h_relative_to_the_lowest_isomer_listed_ev": 0.000}
{"isomer": "FC(F)(F)[C@H]1CCCC[C@H]1OC[C@@H]1CCCc2nnsc21", "delta_h_relative_to_the_lowest_isomer_listed_ev": 0.007}
{"isomer": "FC(F)(F)[C@H]1CCCC[C@@H]1OC[C@@H]1CCCc2nnsc21", "delta_h_relative_to_the_lowest_isomer_listed_ev": 0.042}

C10H16F2O3 (±0.011 eV):

{"isomer": "CO[C@H]1CC[C@H](C(C)=O)[C@]1(CO)C(F)F", "delta_h_relative_to_the_lowest_isomer_listed_ev": 0.000}
{"isomer": "CO[C@H]1CC[C@@H](C(C)=O)[C@]1(CO)C(F)F", "delta_h_relative_to_the_lowest_isomer_listed_ev": 0.010}
{"isomer": "CO[C@H]1CC[C@@H](C(C)=O)[C@@]1(CO)C(F)F", "delta_h_relative_to_the_lowest_isomer_listed_ev": 0.113}
{"isomer": "CO[C@H]1CC[C@H](C(C)=O)[C@@]1(CO)C(F)F", "delta_h_relative_to_the_lowest_isomer_listed_ev": 0.074}

C19H24N2O2S (±0.04 eV):

{"isomer": "N[C@H]1CC[C@H](NC(=O)c2ccc3ccsc3c2)C[C@H]2CCOC[C@@H]21", "delta_h_relative_to_the_lowest_isomer_listed_ev": 0.000}
{"isomer": "O=S(=O)(c1ccc2ccncc2c1)[C@H]1CC[C@@H]2CCCNC[C@H]2C1", "delta_h_relative_to_the_lowest_isomer_listed_ev": 0.616}
{"isomer": "CC(=O)[C@H]1CCN[C@@H]1C(C)(C)CCC(=O)c1cccc2sncc12", "delta_h_relative_to_the_lowest_isomer_listed_ev": 0.402}
{"isomer": "O=C(CCc1ccccc1)N1CCCS[C@H]1CCCc1cocn1", "delta_h_relative_to_the_lowest_isomer_listed_ev": 0.481}
{"isomer": "COc1cc(/C=N/c2ccc[nH]2)cc([C@H](OC)C2CCSCC2)c1", "delta_h_relative_to_the_lowest_isomer_listed_ev": 1.633}

C9H11N3O (±0.01 eV):

{"isomer": "c1cc2c(nn1)[C@H]1CCN[C@@H]1CO2", "delta_h_relative_to_the_lowest_isomer_listed_ev": 0.205}
{"isomer": "c1cc2c(nn1)[C@H]1CCN[C@H]1CO2", "delta_h_relative_to_the_lowest_isomer_listed_ev": 0.000}

C16H22N6OS (±0.015 eV):

{"isomer": "c1cc(CCCS[C@@]23CCC[C@@H]2CCC3)nc(Oc2nnn[nH]2)n1", "delta_h_relative_to_the_lowest_isomer_listed_ev": 0.000}
{"isomer": "c1cc(CCCS[C@@]23CCC[C@H]2CCC3)nc(Oc2nnn[nH]2)n1", "delta_h_relative_to_the_lowest_isomer_listed_ev": 0.375}

C5H6F3NO3 (±0.02 eV):

{"isomer": "NC(=O)CC(=O)OCC(F)(F)F", "delta_h_relative_to_the_lowest_isomer_listed_ev": 0.000}
{"isomer": "NCC(=O)OC(=O)CC(F)(F)F", "delta_h_relative_to_the_lowest_isomer_listed_ev": 0.513}
{"isomer": "NC(=O)COC(=O)CC(F)(F)F", "delta_h_relative_to_the_lowest_isomer_listed_ev": 0.009}
{"isomer": "CO/C=N/OC(=O)CC(F)(F)F", "delta_h_relative_to_the_lowest_isomer_listed_ev": 2.605}
{"isomer": "COCC(=O)O/N=C/C(F)(F)F", "delta_h_relative_to_the_lowest_isomer_listed_ev": 3.299}